**Electron affinities of radicals (computed, isolated molecules, 298.15 K, ±0.4 kcal/mol)**

| radical | anion | electron affinity (kcal/mol) |
| --- | --- | --- |
| [CH2]C(=O)NC(C)CC | [CH2-]C(=O)NC(C)CC | 35.0 |
| CCC(C)C[O] | CCC(C)C[O-] | 43.2 |
| CCC(C)[S] | CCC(C)[S-] | 48.4 |
| CCC(C)[N]C(C)=O | CCC(C)[N-]C(C)=O | 62.0 |